Conformers (calculated, isolated molecules, atoms numbered as in the SMILES, hydrogens last, ±0.4 kJ/mol)

C=C(CO/C=C/C#CC)C1CCC1

conformer,shape,relative energy (kJ/mol)
1,C1-C2-C3-O4 -126°; C2-C3-O4-C5 -176°; C3-O4-C5-C6 -1°; C1-C2-C10-C11 -13°,0.0
2,C1-C2-C3-O4 143°; C2-C3-O4-C5 -73°; C3-O4-C5-C6 1°; C1-C2-C10-C11 12°,1.2
3,C1-C2-C3-O4 -142°; C2-C3-O4-C5 74°; C3-O4-C5-C6 -1°; C1-C2-C10-C11 -118°,1.2
4,C1-C2-C3-O4 -139°; C2-C3-O4-C5 76°; C3-O4-C5-C6 -2°; C1-C2-C10-C11 108°,2.4
5,C1-C2-C3-O4 -7°; C2-C3-O4-C5 -81°; C3-O4-C5-C6 6°; C1-C2-C10-C11 -10°,3.9

C=C(CO/C=C\C#CC)C1CCC1

conformer,shape,relative energy (kJ/mol)
1,C1-C2-C3-O4 -125°; C2-C3-O4-C5 73°; C3-O4-C5-C6 -165°; C1-C2-C10-C11 2°,0.0
2,C1-C2-C3-O4 -124°; C2-C3-O4-C5 -174°; C3-O4-C5-C6 -3°; C1-C2-C10-C11 -11°,3.9
3,C1-C2-C3-O4 -130°; C2-C3-O4-C5 179°; C3-O4-C5-C6 166°; C1-C2-C10-C11 -119°,4.2
4,C1-C2-C3-O4 -4°; C2-C3-O4-C5 -179°; C3-O4-C5-C6 -4°; C1-C2-C10-C11 -13°,4.7
5,C1-C2-C3-O4 7°; C2-C3-O4-C5 -90°; C3-O4-C5-C6 9°; C1-C2-C10-C11 24°,5.8

C=C(CO/C=C/C#CC)c1ccc(N)cc1

conformer,shape,relative energy (kJ/mol)
1,C1-C2-C3-O4 -125°; C2-C3-O4-C5 -178°; C3-O4-C5-C6 0°; C1-C2-C10-C11 25°; C12-C13-N14-H28 26°,0.0
2,C1-C2-C3-O4 126°; C2-C3-O4-C5 178°; C3-O4-C5-C6 1°; C1-C2-C10-C11 155°; C12-C13-N14-H28 156°,0.0
3,C1-C2-C3-O4 -103°; C2-C3-O4-C5 -179°; C3-O4-C5-C6 0°; C1-C2-C10-C11 -24°; C12-C13-N14-H28 158°,0.4
4,C1-C2-C3-O4 140°; C2-C3-O4-C5 -71°; C3-O4-C5-C6 -1°; C1-C2-C10-C11 -31°; C12-C13-N14-H28 -26°,0.8
5,C1-C2-C3-O4 2°; C2-C3-O4-C5 179°; C3-O4-C5-C6 1°; C1-C2-C10-C11 38°; C12-C13-N14-H28 -157°,1.0

C=C(CO/C=C\C#CC)c1ccc(N)cc1

conformer,shape,relative energy (kJ/mol)
1,C1-C2-C3-O4 -14°; C2-C3-O4-C5 -80°; C3-O4-C5-C6 1°; C1-C2-C10-C11 -155°; C12-C13-N14-H28 -157°,0.0
2,C1-C2-C3-O4 -4°; C2-C3-O4-C5 -86°; C3-O4-C5-C6 7°; C1-C2-C10-C11 150°; C12-C13-N14-H28 -26°,3.2
3,C1-C2-C3-O4 -114°; C2-C3-O4-C5 68°; C3-O4-C5-C6 -157°; C1-C2-C10-C11 145°; C12-C13-N14-H28 157°,3.9
4,C1-C2-C3-O4 -7°; C2-C3-O4-C5 -78°; C3-O4-C5-C6 167°; C1-C2-C10-C11 -39°; C12-C13-N14-H28 -156°,6.1
5,C1-C2-C3-O4 -124°; C2-C3-O4-C5 -177°; C3-O4-C5-C6 0°; C1-C2-C10-C11 29°; C12-C13-N14-H28 26°,7.7